Distorted molecules, calculated positions (Å) and forces (eV/Å, ±0.009). Atoms in the order of the SMILES, hydrogens last

## O=C(CB(O)O)C[C@H](O)Br

Energy above the relaxed shape: 5.369 eV

atom x y z Fx Fy Fz
O1 0.069 1.340 1.102 0.556 -2.393 -2.031
C2 0.331 0.618 0.094 -0.183 4.836 0.504
C3 -0.366 0.965 -1.282 -3.569 4.641 8.338
B4 -1.996 0.860 -0.963 1.561 2.058 2.166
O5 -2.834 0.499 -1.958 18.659 -1.383 -2.962
O6 -2.373 1.392 0.336 -16.435 -1.881 -19.269
C7 1.559 -0.208 0.126 -3.128 -2.587 -0.284
C8 1.323 -1.276 1.216 1.345 2.571 0.350
O9 2.520 -1.928 1.206 -0.120 -4.470 3.714
Br10 -0.187 -2.401 0.805 -0.350 -0.181 -0.052
H11 -0.135 2.073 -1.398 -0.287 -1.454 -0.162
H12 -0.068 0.395 -1.956 2.736 -4.650 -6.212
H13 -3.589 0.565 -1.805 -18.935 1.509 3.738
H14 -1.849 1.396 0.882 15.862 0.367 15.735
H15 2.445 0.301 0.266 1.593 1.398 0.845
H16 1.655 -0.723 -0.817 0.076 -0.393 -0.304
H17 1.151 -0.767 2.210 -0.343 -0.687 -1.095
H18 2.395 -2.685 1.986 0.961 2.697 -3.021

## [C-]#[N+]CS

Energy above the relaxed shape: 0.796 eV

atom x y z Fx Fy Fz
C1 1.344 -0.289 -1.921 0.727 -0.337 -0.919
N2 0.567 0.038 -1.124 -1.138 0.502 2.492
C3 -0.240 0.412 0.023 -3.146 -4.641 -4.619
S4 -0.942 -0.851 1.093 0.800 -0.288 -0.382
H5 -1.116 0.880 -0.329 -1.190 0.374 -1.097
H6 0.081 1.111 0.572 3.917 4.924 3.962
H7 0.296 -1.156 1.463 0.029 -0.535 0.564

## CC(=O)CCC(=N)OCN(C)C

Energy above the relaxed shape: 0.430 eV

atom x y z Fx Fy Fz
C1 0.899 1.680 -3.994 0.180 0.296 -2.925
C2 0.827 1.970 -2.580 0.792 -0.327 1.575
O3 -0.035 2.667 -2.122 -0.815 0.684 0.628
C4 1.916 1.369 -1.660 0.569 -0.415 -1.448
C5 1.392 0.996 -0.305 -0.569 0.221 -0.109
C6 0.382 -0.108 -0.392 0.176 0.115 2.076
N7 0.123 -0.668 -1.476 -1.893 -1.868 -1.180
O8 -0.125 -0.406 0.867 0.962 1.127 -1.307
C9 -1.082 -1.434 0.937 0.355 -0.764 0.466
N10 -1.523 -1.596 2.246 -0.105 -0.148 2.836
C11 -2.247 -0.426 2.822 0.691 -0.107 -2.269
C12 -0.459 -2.037 3.194 -0.189 -0.344 -1.166
H13 0.718 0.614 -4.172 -0.068 0.164 0.099
H14 0.180 2.308 -4.605 0.750 -0.825 0.917
H15 1.920 1.874 -4.389 -0.477 -0.113 0.291
H16 2.729 2.108 -1.587 -0.291 -0.057 0.074
H17 2.364 0.489 -2.183 -0.384 0.593 0.461
H18 2.190 0.702 0.354 0.312 -0.157 0.346
H19 0.896 1.859 0.133 -0.034 0.059 0.151
H20 -0.640 -1.413 -1.413 1.458 1.311 -0.005
H21 -0.626 -2.377 0.633 -0.010 -0.005 -0.297
H22 -1.943 -1.207 0.361 -0.674 0.320 -0.982
H23 -3.031 -0.175 2.076 0.307 0.055 0.673
H24 -2.684 -0.687 3.756 -0.310 -0.257 0.640
H25 -1.572 0.442 2.932 -0.296 -0.239 0.085
H26 -0.905 -2.292 4.144 -0.256 -0.200 0.130
H27 0.262 -1.246 3.387 0.256 0.104 -0.114
H28 0.064 -2.935 2.777 -0.434 0.777 0.354

## O=CC(C=O)/C=C/Oc1ccccc1

Energy above the relaxed shape: 1.302 eV

atom x y z Fx Fy Fz
O1 3.243 -0.449 -3.129 0.738 0.253 -0.048
C2 2.098 -0.768 -3.276 -0.145 -0.058 0.226
C3 1.359 -1.576 -2.283 -0.915 -1.795 0.704
C4 0.825 -2.923 -2.893 1.215 2.277 0.994
O5 0.924 -3.166 -4.046 -0.112 -0.743 -1.648
C6 0.171 -0.909 -1.715 -3.335 3.088 -0.163
C7 -0.060 -0.552 -0.405 1.617 -1.970 -3.991
O8 -1.157 0.020 0.022 -1.295 0.878 0.521
C9 -1.024 0.721 1.193 -2.006 0.486 1.502
C10 0.089 1.400 1.563 2.277 0.381 -0.792
C11 0.203 2.132 2.757 -2.583 -0.326 0.570
C12 -0.931 2.226 3.557 -2.773 -3.097 -3.188
C13 -2.246 1.524 3.186 5.150 0.896 -1.086
C14 -2.191 0.795 2.022 -1.250 -1.196 -1.368
H15 1.515 -0.482 -4.130 -0.342 0.392 -0.905
H16 2.015 -1.837 -1.472 0.520 -0.192 0.392
H17 0.367 -3.552 -2.159 -0.582 -0.827 0.614
H18 -0.641 -0.464 -2.474 1.840 -1.192 1.542
H19 0.627 -0.902 0.294 1.111 -0.268 1.565
H20 0.935 1.429 0.868 -0.230 -0.172 0.277
H21 1.067 2.671 3.065 0.623 0.150 -0.213
H22 -1.005 2.825 4.357 0.238 1.949 2.893
H23 -3.099 1.516 3.785 -1.026 0.318 0.899
H24 -3.100 0.236 1.624 1.263 0.767 0.705

## C[Si](C)(C)[C@@H]1[C@H]2[C@H](c3ccc(N)cc3)[C@H]21

Energy above the relaxed shape: 0.692 eV

atom x y z Fx Fy Fz
C1 -1.817 -3.183 -2.598 1.667 -0.233 0.811
Si2 -1.377 -1.366 -2.566 -0.109 -0.136 0.369
C3 -1.028 -0.782 -4.281 -0.679 1.692 0.291
C4 -2.786 -0.392 -1.801 -1.292 -1.073 -0.019
C5 0.143 -1.134 -1.521 -1.246 1.744 0.888
C6 -0.009 -0.955 -0.041 2.462 0.880 -0.863
C7 1.322 -0.234 0.257 -2.066 0.406 -0.431
C8 1.411 0.578 1.492 -1.187 0.690 0.900
C9 2.603 0.688 2.177 0.277 0.492 0.963
C10 2.753 1.441 3.365 -1.267 -1.012 -2.313
C11 1.652 2.107 3.827 -0.024 1.914 2.519
N12 1.734 2.860 5.037 -0.412 0.564 -0.098
C13 0.428 2.068 3.211 -1.412 -1.454 -2.126
C14 0.287 1.270 2.058 0.378 0.001 -0.574
C15 0.367 0.262 -0.853 1.995 -4.458 0.716
H16 -2.654 -3.387 -3.215 -0.892 -0.281 -0.479
H17 -1.975 -3.554 -1.567 -0.150 0.151 -0.520
H18 -0.945 -3.760 -2.992 -0.608 0.376 0.179
H19 -0.222 -1.252 -4.759 1.113 -0.985 -0.584
H20 -0.770 0.297 -4.312 -0.271 -0.474 0.207
H21 -1.910 -0.904 -4.893 -0.287 -0.081 -0.308
H22 -3.742 -0.545 -2.403 1.154 0.260 0.707
H23 -2.589 0.657 -1.723 0.110 0.701 -0.155
H24 -3.007 -0.734 -0.764 0.144 0.050 -0.669
H25 1.039 -1.578 -1.849 1.095 -0.678 -0.362
H26 -0.809 -1.070 0.622 -1.030 -0.210 0.666
H27 2.242 -0.721 -0.016 0.217 -0.177 -0.313
H28 3.462 0.180 1.811 0.581 -0.362 -0.340
H29 3.691 1.516 3.814 1.223 0.097 0.787
H30 2.678 3.168 5.254 -0.554 0.072 -0.046
H31 1.014 3.611 5.145 1.267 -1.100 -0.288
H32 -0.479 2.565 3.566 0.618 0.015 0.193
H33 -0.682 1.218 1.523 0.646 0.076 0.533
H34 -0.164 1.118 -0.895 -1.457 2.532 -0.248

## NC(=O)CC(O)(O)O

Energy above the relaxed shape: 0.260 eV

atom x y z Fx Fy Fz
N1 0.355 2.277 0.784 -2.553 0.129 1.750
C2 -0.132 1.004 0.865 0.238 1.194 -0.301
O3 -1.171 0.729 1.427 -0.530 0.250 0.473
C4 0.689 -0.045 0.231 2.433 0.350 -0.943
C5 -0.096 -0.981 -0.604 -2.300 -0.874 -0.165
O6 0.600 -2.024 -1.173 0.663 -1.181 0.519
O7 -0.627 -0.218 -1.626 -0.434 -0.065 -0.906
O8 -1.132 -1.583 0.136 0.859 -1.388 -0.997
H9 -0.217 3.029 1.196 0.578 -0.893 -0.409
H10 1.134 2.542 0.277 1.507 0.177 -1.064
H11 1.498 0.367 -0.423 -0.674 -0.141 0.527
H12 1.195 -0.598 0.996 0.196 -0.392 0.570
H13 0.469 -2.830 -0.620 0.054 1.155 -0.561
H14 -1.185 -0.815 -2.165 0.514 0.499 0.524
H15 -1.485 -0.938 0.720 -0.549 1.178 0.983